## Calculated conformers (isolated molecules, atoms numbered as in the SMILES, hydrogens last, machine-learned potential, ±0.4 kJ/mol)

### CO[C@@H]1OCCN1C(C)=O

conformer: shape | ΔE (kJ/mol)
1: C1-O2-C3-O4 -70°; C6-N7-C8-C9 179° | 0.00
2: C1-O2-C3-O4 -69°; C6-N7-C8-C9 -178° | 0.27
3: C1-O2-C3-O4 57°; C6-N7-C8-C9 174° | 5.79
4: C1-O2-C3-O4 -77°; C6-N7-C8-C9 -10° | 6.26

### C#COc1[nH]c(C)cc1OC=C

1: C2-O3-C4-N5 -4°; C8-C9-O10-C11 86°; C9-O10-C11-C12 1° | 0.00
2: C2-O3-C4-N5 -176°; C8-C9-O10-C11 -87°; C9-O10-C11-C12 0° | 4.33
3: C2-O3-C4-N5 0°; C8-C9-O10-C11 49°; C9-O10-C11-C12 -165° | 4.75
4: C2-O3-C4-N5 -6°; C8-C9-O10-C11 131°; C9-O10-C11-C12 168° | 5.34
5: C2-O3-C4-N5 108°; C8-C9-O10-C11 140°; C9-O10-C11-C12 162° | 7.28

### O=Cc1cccc(C(=O)Cc2ccccc2)c1

1: O1-C2-C3-C4 -179°; C6-C7-C8-O9 6°; C7-C8-C10-C11 73°; C8-C10-C11-C12 55° | 0.00
2: O1-C2-C3-C4 -180°; C6-C7-C8-O9 -2°; C7-C8-C10-C11 79°; C8-C10-C11-C12 -123° | 0.05
3: O1-C2-C3-C4 0°; C6-C7-C8-O9 -4°; C7-C8-C10-C11 73°; C8-C10-C11-C12 46° | 1.39
4: O1-C2-C3-C4 -1°; C6-C7-C8-O9 -178°; C7-C8-C10-C11 -75°; C8-C10-C11-C12 134° | 1.41
5: O1-C2-C3-C4 0°; C6-C7-C8-O9 179°; C7-C8-C10-C11 -70°; C8-C10-C11-C12 132° | 1.50

### C1CCN[C@@H]2SCC[C@@H]2CC1

1: differs in other angles | 0.00
2: differs in other angles | 5.54
3: differs in other angles | 10.50
4: differs in other angles | 11.71
5: differs in other angles | 15.55